## Heats of reaction (calculated, gas phase, 298.15 K, ±2 kJ/mol)

reaction: type; heat of reaction (kJ/mol); Gibbs energy of reaction (kJ/mol)
- CC(CF)N=[N+]=[N-] + hydrogen ([H][H]) = CC(N)CF + nitrogen (N#N): reduction of the azide with hydrogen; -324; -331
- CC(CF)N=[N+]=[N-] + chlorine (ClCl) = CC(Cl)(CF)N=[N+]=[N-] + hydrogen chloride (Cl): chlorination of a saturated carbon; -129; -125
- NS(=O)(=O)CBr + chlorine (ClCl) = NS(=O)(=O)C(Cl)Br + hydrogen chloride (Cl): chlorination of a saturated carbon; -96; -93
- NS(=O)(=O)CBr + ammonia (N) = NCS(N)(=O)=O + hydrogen bromide (Br): exchange of bromine for amino; -9; -6
- C=C(C)C=CCBr + bromine (BrBr) = CC(Br)(C=CCBr)CBr: addition of bromine to the C=C bond; -102; -53
- C=C(C)C=CCBr + bromine (BrBr) = C=C(C)C(Br)C(Br)CBr: addition of bromine to the C=C bond; -100; -50
- C1CN(C2CC2)N=N1 + hydrogen ([H][H]) = CCCN1CCN=N1: opening of the three-membered ring with hydrogen; -152; -120
- C1CN(C2CC2)N=N1 + chlorine (ClCl) = ClC1CN=NN1C1CC1 + hydrogen chloride (Cl): chlorination of a saturated carbon; -137; -135